Computed bond dissociation enthalpies of COCC1CC=CC(=O)C1 (isolated molecules, 298.15 K, ±0.5 kcal/mol):

bond: radicals formed | bond dissociation enthalpy (kcal/mol)
C-H: COCC1CC=[C]C(=O)C1 + [H] (hydrogen atom) | 113.0
C-H: COCC1C[C]=CC(=O)C1 + [H] (hydrogen atom) | 108.3
C-H: COC[C]1CC=CC(=O)C1 + [H] (hydrogen atom) | 97.9
C-H: [CH2]OCC1CC=CC(=O)C1 + [H] (hydrogen atom) | 96.5
C-H: CO[CH]C1CC=CC(=O)C1 + [H] (hydrogen atom) | 95.3
C-H: COCC1[CH]C(=O)C=CC1 + [H] (hydrogen atom) | 93.3
C-O: C[O] (methoxy radical) + [CH2]C1CC=CC(=O)C1 | 86.6
C-C: [CH2]OC + O=C1C=CC[CH]C1 | 85.9
C-O: [CH3] (methyl radical) + [O]CC1CC=CC(=O)C1 | 84.0
C-H: COCC1[CH]C=CC(=O)C1 + [H] (hydrogen atom) | 83.7